## Geometry (computed, gas phase, Å, at the energy minimum)

### NCOC(=O)[C@H](N)Cc1ccccc1, C10H14N2O2

28
C10H14N2O2
C 1.068 -1.681 -0.303
C 2.091 -0.569 0.031
O 1.804 0.924 -1.823
H -0.183 2.187 -1.429
C -2.490 -0.381 -0.578
H 0.812 3.388 -0.581
H -3.151 -0.002 -1.345
C -2.062 -0.943 1.721
H -3.912 -0.112 1.010
O 0.908 1.465 0.170
H 1.142 -1.885 -1.373
H 3.706 -1.797 -0.175
H -2.390 -1.001 2.749
H -0.677 3.223 1.259
H 2.088 -0.397 1.107
C -0.786 -1.374 1.376
H 1.373 -2.583 0.231
N 3.443 -0.851 -0.416
C -0.344 -1.308 0.055
C 0.142 2.543 -0.456
H -0.877 -0.754 -1.946
H 3.480 -0.766 -1.425
C -1.211 -0.811 -0.918
N -0.966 2.891 0.350
H -1.584 2.100 0.477
C -2.918 -0.442 0.744
H -0.125 -1.760 2.141
C 1.619 0.696 -0.652

Rotational constants (GHz): 0.939, 0.608, 0.449

### NCOC(=O)[C@H](N)F, C3H7FN2O2

15
C3H7FN2O2
C 0.419 -1.564 0.743
C -0.311 -0.261 0.445
H 0.397 1.897 -2.690
N 0.407 2.404 -1.818
O 0.288 0.427 -0.521
F 1.375 -1.221 1.725
H -0.066 -3.378 1.475
N -0.503 -2.524 1.169
O -1.288 0.098 1.051
H -1.340 1.561 -1.107
H 0.993 -1.909 -0.112
H -1.125 -2.152 1.874
H -0.298 2.303 0.121
H 1.363 2.583 -1.551
C -0.312 1.735 -0.804

Rotational constants (GHz): 4.503, 1.073, 0.974

### NCOC(=O)[C@H](N)[N+](=O)[O-], C3H7N3O4

17
C3H7N3O4
O -1.402 3.074 0.849
O 1.368 0.407 0.869
H 1.719 -2.060 -0.055
H -0.882 -3.377 0.177
O -0.007 -0.942 -0.298
H 0.040 3.222 -1.194
N 0.526 2.377 -0.935
C -0.353 1.392 -0.456
C 0.439 0.229 0.124
H 0.641 -2.001 1.356
H -1.057 1.055 -1.211
H 1.236 2.587 -0.246
H 0.104 -3.429 -1.140
N -1.280 1.875 0.694
O -1.849 1.004 1.330
C 0.686 -2.108 0.277
N 0.073 -3.305 -0.140

Rotational constants (GHz): 2.633, 0.770, 0.679